Calculated bonds broken and formed (gas phase, 298.15 K, bond dissociation enthalpies in kJ/mol, ±1.9 kJ/mol):

C=C=CP(C)C + chlorine, ClCl -> CP(C)C=C=CCl + hydrogen chloride, Cl: ΔH -111 kJ/mol
  broken: C-H in C=C=CP(C)C 370, Cl-Cl in chlorine, ClCl 242
  formed: C-Cl in CP(C)C=C=CCl 292, H-Cl in hydrogen chloride, Cl 431